Calculated bond dissociation enthalpy by substituent (gas phase, 298.15 K, ±0.5 kcal/mol)

{"substituent": "dihydroxyboryl", "molecule": "N#CCC(=O)OC(=O)CB(O)O", "product": "N#C[CH]C(=O)OC(=O)CB(O)O + [H]", "bond_dissociation_enthalpy_kcal_per_mol": 89.6}
{"substituent": "hydroxy", "molecule": "N#CCC(=O)OC(=O)CO", "product": "N#C[CH]C(=O)OC(=O)CO + [H]", "bond_dissociation_enthalpy_kcal_per_mol": 91.2}
{"substituent": "dimethylphosphino", "molecule": "CP(C)CC(=O)OC(=O)CC#N", "product": "CP(C)CC(=O)OC(=O)[CH]C#N + [H]", "bond_dissociation_enthalpy_kcal_per_mol": 91.2}
{"substituent": "H", "molecule": "CC(=O)OC(=O)CC#N", "product": "CC(=O)OC(=O)[CH]C#N + [H]", "bond_dissociation_enthalpy_kcal_per_mol": 91.5}
{"substituent": "4-chlorophenyl", "molecule": "N#CCC(=O)OC(=O)Cc1ccc(Cl)cc1", "product": "N#C[CH]C(=O)OC(=O)Cc1ccc(Cl)cc1 + [H]", "bond_dissociation_enthalpy_kcal_per_mol": 91.7}
{"substituent": "cyano", "molecule": "N#CCC(=O)OC(=O)CC#N", "product": "N#C[CH]C(=O)OC(=O)CC#N + [H]", "bond_dissociation_enthalpy_kcal_per_mol": 91.8}
{"substituent": "2-thienyl", "molecule": "N#CCC(=O)OC(=O)Cc1cccs1", "product": "N#C[CH]C(=O)OC(=O)Cc1cccs1 + [H]", "bond_dissociation_enthalpy_kcal_per_mol": 92.0}
{"substituent": "aminomethyl", "molecule": "N#CCC(=O)OC(=O)CCN", "product": "N#C[CH]C(=O)OC(=O)CCN + [H]", "bond_dissociation_enthalpy_kcal_per_mol": 92.6}

{"substituent": "4-aminophenyl", "molecule": "Nc1ccc(CC[N+](=O)[O-])cc1", "product": "Nc1ccc([CH]C[N+](=O)[O-])cc1 + [H]", "bond_dissociation_enthalpy_kcal_per_mol": 87.6}
{"substituent": "ethynyl", "molecule": "C#CCC[N+](=O)[O-]", "product": "C#C[CH]C[N+](=O)[O-] + [H]", "bond_dissociation_enthalpy_kcal_per_mol": 89.9}
{"substituent": "formyl", "molecule": "O=CCC[N+](=O)[O-]", "product": "O=C[CH]C[N+](=O)[O-] + [H]", "bond_dissociation_enthalpy_kcal_per_mol": 93.7}
{"substituent": "acetyl", "molecule": "CC(=O)CC[N+](=O)[O-]", "product": "CC(=O)[CH]C[N+](=O)[O-] + [H]", "bond_dissociation_enthalpy_kcal_per_mol": 95.3}
{"substituent": "dihydroxyboryl", "molecule": "O=[N+]([O-])CCB(O)O", "product": "O=[N+]([O-])C[CH]B(O)O + [H]", "bond_dissociation_enthalpy_kcal_per_mol": 97.0}
{"substituent": "benzyl", "molecule": "O=[N+]([O-])CCCc1ccccc1", "product": "O=[N+]([O-])C[CH]Cc1ccccc1 + [H]", "bond_dissociation_enthalpy_kcal_per_mol": 99.8}
{"substituent": "propargyl", "molecule": "C#CCCC[N+](=O)[O-]", "product": "C#CC[CH]C[N+](=O)[O-] + [H]", "bond_dissociation_enthalpy_kcal_per_mol": 100.2}
{"substituent": "H", "molecule": "CC[N+](=O)[O-]", "product": "[CH2]C[N+](=O)[O-] + [H]", "bond_dissociation_enthalpy_kcal_per_mol": 102.9}

{"substituent": "dimethylamino", "molecule": "CN(C)c1cncc(CN)c1", "product": "CN(C)c1[c]c(CN)cnc1 + [H]", "bond_dissociation_enthalpy_kcal_per_mol": 111.0}
{"substituent": "methyl", "molecule": "Cc1cncc(CN)c1", "product": "Cc1[c]c(CN)cnc1 + [H]", "bond_dissociation_enthalpy_kcal_per_mol": 111.8}
{"substituent": "ethyl", "molecule": "CCc1cncc(CN)c1", "product": "CCc1[c]c(CN)cnc1 + [H]", "bond_dissociation_enthalpy_kcal_per_mol": 111.8}
{"substituent": "hydroxymethyl", "molecule": "NCc1cncc(CO)c1", "product": "NCc1[c]c(CO)cnc1 + [H]", "bond_dissociation_enthalpy_kcal_per_mol": 112.3}
{"substituent": "acetoxy", "molecule": "CC(=O)Oc1cncc(CN)c1", "product": "CC(=O)Oc1[c]c(CN)cnc1 + [H]", "bond_dissociation_enthalpy_kcal_per_mol": 112.6}
{"substituent": "mercapto", "molecule": "NCc1cncc(S)c1", "product": "NCc1[c]c(S)cnc1 + [H]", "bond_dissociation_enthalpy_kcal_per_mol": 112.7}
{"substituent": "cyano", "molecule": "N#Cc1cncc(CN)c1", "product": "N#Cc1[c]c(CN)cnc1 + [H]", "bond_dissociation_enthalpy_kcal_per_mol": 114.2}
{"substituent": "fluoro", "molecule": "NCc1cncc(F)c1", "product": "NCc1[c]c(F)cnc1 + [H]", "bond_dissociation_enthalpy_kcal_per_mol": 115.0}